Conformers (calculated, isolated molecules, atoms numbered as in the SMILES, hydrogens last, machine-learned potential, ±0.1 kcal/mol):

COc1ccc2ccc(C=O)nc2c1:

conformer: shape, energy above the lowest (kcal/mol)
- 1: C1-O2-C3-C4 -180°; C8-C9-C10-O11 -1°, 0.00
- 2: C1-O2-C3-C4 0°; C8-C9-C10-O11 0°, 2.29
- 3: C1-O2-C3-C4 180°; C8-C9-C10-O11 -180°, 4.72
- 4: C1-O2-C3-C4 0°; C8-C9-C10-O11 -180°, 7.42

C#Cc1cc(/C=C/c2nnn[nH]2)cc(C(=O)CC(F)(F)F)c1:

- 1: C4-C5-C6-C7 173°; C6-C7-C8-N9 -1°; C13-C14-C15-O16 -2°; C14-C15-C17-C18 -178°; C15-C17-C18-F19 179°, 0.00
- 2: C4-C5-C6-C7 170°; C6-C7-C8-N9 -2°; C13-C14-C15-O16 0°; C14-C15-C17-C18 -88°; C15-C17-C18-F19 -178°, 0.09
- 3: C4-C5-C6-C7 10°; C6-C7-C8-N9 -1°; C13-C14-C15-O16 -1°; C14-C15-C17-C18 89°; C15-C17-C18-F19 177°, 0.62
- 4: C4-C5-C6-C7 7°; C6-C7-C8-N9 -178°; C13-C14-C15-O16 -1°; C14-C15-C17-C18 89°; C15-C17-C18-F19 57°, 0.71

NC1=C[C@@H](CO)C1:

- 1: H8-N1-C2-C3 -154°; C3-C4-C5-O6 49°; C4-C5-O6-H14 -41°, 0.00
- 2: H8-N1-C2-C3 -153°; C3-C4-C5-O6 168°; C4-C5-O6-H14 61°, 1.23
- 3: H8-N1-C2-C3 21°; C3-C4-C5-O6 -69°; C4-C5-O6-H14 61°, 1.26
- 4: H8-N1-C2-C3 -151°; C3-C4-C5-O6 52°; C4-C5-O6-H14 -179°, 2.57

16
NC1=C[C@@H](CO)C1 conformer 1, 0.00 kcal/mol
N -0.82 1.33 -2.08
C -0.24 0.53 -1.12
C 0.96 0.44 -0.52
C 0.59 -0.83 0.23
C 0.57 -0.75 1.74
O -0.16 0.38 2.21
C -0.80 -0.72 -0.48
H -1.82 1.41 -2.02
H -0.37 2.22 -2.23
H 1.87 1.02 -0.58
H 1.15 -1.72 -0.08
H 0.08 -1.63 2.16
H 1.59 -0.72 2.12
H 0.06 1.11 1.62
H -1.03 -1.52 -1.18
H -1.64 -0.56 0.20

16
NC1=C[C@@H](CO)C1 conformer 2, 1.23 kcal/mol
N -1.23 1.66 -1.84
C -0.51 0.99 -0.87
C -0.14 1.22 0.40
C 0.68 -0.05 0.48
C 0.20 -1.09 1.47
O 0.85 -2.34 1.31
C 0.25 -0.30 -1.00
H -1.68 1.07 -2.52
H -1.84 2.38 -1.50
H -0.33 2.02 1.11
H 1.76 0.11 0.59
H 0.32 -0.72 2.49
H -0.86 -1.28 1.31
H 1.79 -2.21 1.45
H -0.34 -1.20 -1.14
H 1.07 -0.28 -1.72

16
NC1=C[C@@H](CO)C1 conformer 3, 1.26 kcal/mol
N 1.04 2.14 1.19
C 0.31 1.15 0.57
C -0.04 0.84 -0.69
C -0.72 -0.45 -0.27
C -0.08 -1.73 -0.75
O -0.22 -1.91 -2.15
C -0.33 -0.06 1.20
H 1.16 2.98 0.65
H 0.78 2.34 2.14
H 0.10 1.32 -1.64
H -1.80 -0.49 -0.44
H 0.97 -1.74 -0.46
H -0.56 -2.60 -0.30
H 0.22 -1.17 -2.58
H -1.18 0.14 1.85
H 0.35 -0.76 1.69

16
NC1=C[C@@H](CO)C1 conformer 4, 2.57 kcal/mol
N -1.94 -1.69 0.84
C -0.85 -0.86 0.64
C 0.48 -1.00 0.57
C 0.72 0.49 0.46
C 1.39 1.01 -0.79
O 0.71 0.51 -1.93
C -0.83 0.64 0.53
H -2.78 -1.37 0.39
H -1.76 -2.66 0.65
H 1.15 -1.85 0.59
H 1.22 0.94 1.32
H 2.44 0.68 -0.80
H 1.38 2.10 -0.78
H 1.16 0.83 -2.71
H -1.21 1.18 1.40
H -1.27 1.04 -0.39